## Calculated tautomeric equilibria (gas phase, 298.15 K, ±2 kJ/mol)

tautomer A	tautomer B	ΔH (A to B) (kJ/mol)	ΔG (A to B) (kJ/mol)
C=C(O)c1cnccc1N(C)C	CC(=O)c1cnccc1N(C)C	-34	-38
C=C(O)c1cnccc1S(C)(=O)=O	CC(=O)c1cnccc1S(C)(=O)=O	-40	-45
CC(C)(C)c1ccncc1C(=N)O	CC(C)(C)c1ccncc1C(N)=O	-53	-55
CC(C)(C)C1C=NC=CC1=O	CC(C)(C)c1cnccc1O	-78	-76
CC(C)(C)c1c[nH]ccc1=O	CC(C)(C)c1cnccc1O	-2	-2
CC(C)C1C=CN=CC1=O	CC(C)c1ccncc1O	-92	-91
CC(C)C1C=CN=CC1=S	CC(C)c1ccncc1S	-115	-116